Enthalpies of isomers of C9H10N2 (computed, isolated molecules, 298.15 K, ±0.02 eV)

| isomer | ΔH relative to the lowest isomer listed (eV) |
| --- | --- |
| Cc1c[nH]c2cc(N)ccc12 | 0.000 |
| NCc1ccc2cc[nH]c2c1 | 0.294 |
| C#CCc1cc(CC=C)n[nH]1 | 3.138 |
| CC#Cc1cc(C2CC2)[nH]n1 | 3.197 |